A distorted molecule: calculated positions (Å) and forces (eV/Å, ±0.009); atoms in the order of the SMILES, hydrogens last

O=P(O)(O)OC/C=C\CS

Energy above the relaxed shape: 1.632 eV

19
positions, forces
O -1.665 -0.046 1.193 0.400 -2.014 -2.555
P -1.568 -1.009 0.014 -1.093 1.361 4.083
O -1.609 -0.309 -1.342 -1.017 -0.873 -1.782
O -2.695 -2.121 -0.011 -0.545 0.508 -0.788
O -0.288 -1.919 -0.011 0.167 0.682 1.171
C 0.799 -1.289 0.724 5.127 -5.189 -3.554
C 1.756 -0.570 -0.299 -3.037 -2.324 2.908
C 1.682 0.710 -0.421 3.404 2.519 -3.068
C 0.912 1.690 0.300 0.280 0.554 1.907
S -0.144 2.530 -0.780 1.996 -0.451 -5.236
H -1.255 0.566 -1.372 0.540 1.469 0.129
H -3.574 -1.793 -0.304 1.037 -0.250 0.369
H 0.563 -0.739 1.522 -1.545 2.092 2.672
H 1.461 -2.229 1.126 -1.732 2.126 -0.776
H 2.338 -1.187 -0.904 0.869 -0.759 -0.854
H 2.418 1.113 -1.228 -1.410 -0.255 1.334
H 0.320 1.268 1.075 -0.589 -0.624 0.536
H 1.502 2.453 0.788 0.691 -0.044 0.011
H -0.977 2.882 0.011 -3.543 1.471 3.491

Bond to hydrogen, length, relaxed length, force on H away from its neighbour:
O3–H11 0.944 0.976 1.559
O4–H12 0.983 0.960 -1.121
C6–H13 0.997 1.087 3.657
C6–H14 1.218 1.086 -2.838
C7–H15 1.042 1.083 1.431
C8–H16 1.164 1.085 -1.904
C9–H17 1.063 1.085 0.967
C9–H18 1.081 1.087 0.351
S10–H19 1.201 1.338 5.186